**Geometry, calculated (isolated molecules, Å, at the energy minimum)**

O=Cc1ccc(CCO)cc1, C9H10O2

21
O=Cc1ccc(CCO)cc1
H -2.7818 -2.5039 -1.1003
H -1.3933 -2.3157 0.9207
C 0.9975 -0.5058 -0.5631
O 1.9691 3.6561 1.5895
H -0.4104 -2.7394 -0.4841
H 2.6414 0.8182 -0.9770
C -0.9993 -1.9440 -0.0271
H -0.0195 2.0923 2.1129
C 2.2080 2.7908 0.7782
C -0.1384 -0.7365 0.2120
H 1.2878 -1.2343 -1.3084
H 3.0875 2.8678 0.1137
C -0.5021 0.2120 1.1768
H -1.3808 0.0378 1.7848
C 1.7571 0.6449 -0.3762
C 0.2502 1.3579 1.3669
O -1.7500 -1.2090 -2.2356
H -2.8013 -0.8485 -0.4845
C 1.3877 1.5780 0.5869
C -2.1726 -1.6154 -0.9476
H -1.2368 -0.4033 -2.1384

Rotational constants (GHz): 2.937, 0.546, 0.516

CS(=O)(=O)C(=S)CCCO, C5H10O3S2

20
CS(=O)(=O)C(=S)CCCO
H 0.9429 2.2890 -1.9457
H -2.8891 0.0300 1.6087
H -0.2516 0.7092 2.1219
H 0.0685 -2.4801 -0.2061
O 2.7310 -0.1764 -0.1914
H -2.2161 -1.4985 -0.1977
H 2.6393 2.3671 -1.3793
H -1.7267 0.8145 0.5457
H 0.5767 -1.3429 1.0374
O 1.0161 1.3799 0.6966
C -0.0959 -1.4777 0.1902
C 1.8428 1.7195 -1.7409
C -1.8497 0.0148 1.2825
O -1.0500 0.2627 2.4212
C 0.2541 -0.5074 -0.9061
S -0.4246 -0.4243 -2.3644
C -1.5493 -1.3362 0.6514
S 1.5580 0.6180 -0.3990
H 2.1663 1.1575 -2.6102
H -1.7426 -2.1186 1.3853

Rotational constants (GHz): 1.286, 0.846, 0.635

C#CN1COc2ccc(N(C)c3ncccc3OC(F)(F)F)cc21, C16H12F3N3O2

36
C#CN1COc2ccc(N(C)c3ncccc3OC(F)(F)F)cc21
C -0.6404 -1.6885 0.1330
H 0.3469 -0.8416 -5.4597
H 2.7456 -1.1972 -4.8992
H -0.4490 -3.2897 1.5881
H -2.6687 -0.4121 -2.2692
C -1.0551 -0.0168 2.2677
H -1.4762 -0.4964 5.3708
H -0.4838 -2.3298 -0.7236
N -0.2271 -0.3646 -3.5498
H -1.1861 1.6016 0.8538
H 3.4643 -0.7769 -2.5113
C -0.8352 -0.3277 -0.0688
H -0.9252 4.0652 4.2579
C -0.8268 -1.3738 2.4696
C -0.8185 -0.4518 4.5081
F 2.5718 1.2593 0.9802
C 0.1354 -0.1663 -2.2820
H -2.0797 1.1754 -2.7743
C 1.4919 -0.2850 -1.9046
C -1.1294 1.8573 3.7903
H 0.2144 -0.2471 4.8114
F 1.5166 2.1511 -0.6738
C -0.6182 -2.2365 1.4229
C -2.1668 0.4973 -1.9313
C 2.4355 -0.6752 -2.8242
O 1.8778 -0.0484 -0.5829
C -1.0532 0.5407 1.0109
N -0.8423 0.2169 -1.3872
C 2.0379 -0.8981 -4.1417
H -2.7556 0.9614 -1.1447
C 2.3588 1.1835 -0.3199
C -1.0165 3.0314 4.0401
N -1.2776 0.5490 3.5335
C 0.7042 -0.7056 -4.4474
F 3.5131 1.4238 -0.9484
O -0.8826 -1.6847 3.8056

Rotational constants (GHz): 0.420, 0.173, 0.152

OCC[C@@H]1C[C@@H]2C[C@H](Br)[C@@H]2N[C@H](/C=N/O)C1, C11H19BrN2O2

35
OCC[C@@H]1C[C@@H]2C[C@H](Br)[C@@H]2N[C@H](/C=N/O)C1
H -1.1597 1.6469 1.2756
H 0.8097 0.8110 1.8864
C -0.0853 -1.2573 0.0341
H 4.6608 2.2127 2.9904
C -1.8417 1.7777 -1.7453
H -2.6061 3.0044 -0.1073
H -1.0112 1.8423 -2.4452
N 3.1103 1.6013 2.1604
H -0.0143 -0.2409 -1.8581
H 0.6585 -2.8610 -1.2052
C 1.2689 -0.6134 0.3403
N 0.5309 1.7453 0.0001
H -0.7229 -1.1860 0.9207
C -1.6656 2.7622 -0.5915
Br -0.8120 4.4690 -0.9281
C -0.7758 -0.5540 -1.1401
H 3.2820 1.3843 0.1211
C 1.2500 0.8181 0.8795
H -1.4393 -1.2442 -1.6654
C 2.6592 1.2997 1.0097
C 0.1334 -2.7449 -0.2521
H -2.5558 -4.0045 0.9710
C -0.8997 1.6960 0.2113
C -1.1383 -3.5643 -0.2962
O -1.7780 -3.4457 0.9702
C -1.5874 0.6513 -0.7112
H 1.7924 -1.2227 1.0816
H -1.8035 -3.2148 -1.0908
H 0.8446 2.6917 0.1893
H 1.8724 -0.6305 -0.5736
H -0.8899 -4.6083 -0.5037
H -2.7881 1.8022 -2.2791
O 4.4481 2.0129 2.0764
H -2.5226 0.3324 -0.2475
H 0.7761 -3.1692 0.5224

Rotational constants (GHz): 0.420, 0.238, 0.160

OCC[C@@H]1C[C@@H]2C[C@H](Br)[C@H]2N[C@@H](/C=N/O)C1, C11H19BrN2O2

35
OCC[C@@H]1C[C@@H]2C[C@H](Br)[C@H]2N[C@@H](/C=N/O)C1
Br 3.6586 0.7851 3.3689
H -0.5686 2.2089 -0.4098
H 1.0873 1.7781 -0.8325
N -1.1814 -2.7043 1.2327
H 0.1241 0.7527 -3.0522
H -0.4425 0.8769 1.6464
C 0.7469 -0.9618 -1.0455
C 0.8372 -1.9213 0.1656
C 1.3149 2.0849 2.0288
H -0.6679 -3.3625 -0.6385
C -0.4170 -2.7406 0.2183
H 2.1097 2.5720 1.4648
O -2.9301 1.0973 -1.8106
H -1.1968 -0.2097 -0.4845
H 0.8030 2.8099 2.6551
H 0.3248 -1.4358 2.0681
H -3.6403 1.7263 -1.9439
C 1.8406 0.8079 2.7062
H -2.1213 1.5507 -3.6695
H 0.5582 -1.6070 -1.9091
H -2.7759 -3.4229 1.8744
H 1.2128 0.4908 3.5353
N 1.1353 -1.3291 1.4703
C -0.7459 0.4350 -2.4685
C 0.1822 1.4212 -0.3273
C 1.5258 0.0464 1.4218
C -1.8257 1.4849 -2.6190
H 1.7307 -0.5218 -1.2240
H -1.4557 2.4678 -2.3151
C 0.4817 1.1472 1.1257
O -2.2960 -3.5331 1.0511
C -0.3172 0.1505 -1.0259
H 1.6415 -2.6226 -0.0899
H -1.1078 -0.4941 -2.9145
H 2.3747 0.1719 0.7468

Rotational constants (GHz): 0.548, 0.204, 0.166